Reaction energies (calculated, gas phase, 298.15 K, from a machine-learned potential, ±0.6 kcal/mol)

reaction: ΔH (kcal/mol) | ΔG (kcal/mol)
CC(=O)NC=C(C)O + bromine (BrBr) = CC(=O)NC(Br)C(C)(O)Br: -24.4 | -12.7
CC(=O)NC=C(C)O + hydrogen chloride (Cl) = CC(=O)NCC(C)(O)Cl: -14.2 | -3.3
CC(=O)NC=C(C)O + water (O) = CC(=O)NC(O)C(C)O: -9.2 | 1.9
CC(=O)NC=C(C)O + hydrogen ([H][H]) = CC(=O)NCC(C)O: -21.5 | -13.1
CC(=O)NC=C(C)O + hydrogen chloride (Cl) = CC(=O)NC(Cl)C(C)O: -9.4 | 0.6
CC(=O)NC=C(C)O + chlorine (ClCl) = CC(=O)NC=C(O)CCl + hydrogen chloride (Cl): -26.2 | -25.7
CC(=O)NC=C(C)O + water (O) = acetic acid (CC(=O)O) + CC(O)=CN: 5.8 | 3.9
CC(=O)NC=C(O)CF + hydrogen ([H][H]) = CC(=O)NCC(O)CF: -23.9 | -15.3
CC(=O)NC=C(O)CF + chlorine (ClCl) = CC(=O)NC=C(O)C(F)Cl + hydrogen chloride (Cl): -29.1 | -28.5
CC(=O)NC=C(O)CF + chlorine (ClCl) = O=C(CCl)NC=C(O)CF + hydrogen chloride (Cl): -26.4 | -25.3
CC(=O)NC=C(O)CF + hydrogen bromide (Br) = CC(=O)NCC(O)(Br)CF: -15.7 | -4.6
CC(=O)NC=C(O)CF + water (O) = CC(=O)NC(O)C(O)CF: -9.7 | 1.8
CC(=O)NC=C(O)CF + hydrogen chloride (Cl) = CC(=O)NCC(O)(Cl)CF: -14.3 | -3.2
CC(=O)NC=C(O)CF + hydrogen bromide (Br) = CC(=O)NC(Br)C(O)CF: -10.0 | 0.0
CC(=O)NC=C(O)CF + water (O) = CC(=O)NCC(O)(O)CF: -14.9 | -3.5
CC(=O)NCC(O)=CC1CCC1 + hydrogen chloride (Cl) = CC(=O)NCC(O)C(Cl)C1CCC1: -10.9 | 0.1
CC(=O)NCC(O)=CC1CCC1 + hydrogen bromide (Br) = CC(=O)NCC(O)(Br)CC1CCC1: -15.8 | -4.4
CC(=O)NCC(O)=CC1CCC1 + bromine (BrBr) = CC(=O)NCC(O)(Br)C(Br)C1CCC1: -27.2 | -14.7
CC(=O)NCC(O)=CC1CCC1 + hydrogen bromide (Br) = CC(=O)NCC(O)C(Br)C1CCC1: -12.7 | -2.3
CC(=O)NCC(O)=CC1CCC1 + methane (C) = ethane (CC) + O=CNCC(O)=CC1CCC1: 9.4 | 9.0
CC(=O)NCC(O)=CC1CCC1 + chlorine (ClCl) = CC(=O)NC(Cl)C(O)=CC1CCC1 + hydrogen chloride (Cl): -26.7 | -26.0
CC(=O)NCC(O)=CC1CCC1 + methane (C) = C=C(O)CNC(C)=O + methylcyclobutane (CC1CCC1): 5.0 | 2.8
CC(=O)NCC(O)=CC1CCC1 + 1,3-butadiene (C=CC=C) = CC(=O)NCC1(O)CC=CCC1C1CCC1: -35.7 | -20.2
CC(=O)NCC(O)=CO + hydrogen ([H][H]) = CC(=O)NCC(O)CO: -24.1 | -14.6
CC(=O)NCC(O)=CO + bromine (BrBr) = CC(=O)NCC(O)(Br)C(O)Br: -27.8 | -15.6
CC(=O)NCC(O)=CO + 1,3-butadiene (C=CC=C) = CC(=O)NCC1(O)CC=CCC1O: -38.2 | -23.0
CC(=O)NCC(O)=CO + chlorine (ClCl) = CC(=O)NC(Cl)C(O)=CO + hydrogen chloride (Cl): -22.6 | -22.0
CC(=O)NCC(O)=CO + hydrogen bromide (Br) = CC(=O)NCC(O)(Br)CO: -16.6 | -5.1
CC(=O)NCC(O)=CO + hydrogen bromide (Br) = CC(=O)NCC(O)C(O)Br: -12.3 | -1.3
CC(=O)NCC(O)=CO + water (O) = CC(=O)NCC(O)C(O)O: -11.7 | 0.3
CC(=O)NCC(O)=CO + methane (C) = CC(O)=CO + N-methylacetamide (CNC(C)=O): 8.5 | 4.7